Calculated bonds broken and formed (isolated molecules, 298.15 K, bond dissociation enthalpies in kJ/mol, ±2 kJ/mol):

CCN1CC(C(=O)O)CC1=O + chloromethane, CCl → CCN1CC(C(=O)OC)CC1=O + hydrogen chloride, Cl
Broken: O-H in CCN1CC(C(=O)O)CC1=O 459.3, C-Cl in chloromethane, CCl 349.7
Formed: O-C in CCN1CC(C(=O)OC)CC1=O 368.5, H-Cl in hydrogen chloride, Cl 431.1
ΔH = 809.0 - 799.6 = 9.4 kJ/mol

CCN1CC(C(=O)OC)CC1=O + chloromethane, CCl → ethane, CC + COC(=O)C1CC(=O)N(CCl)C1
Broken: C-C in CCN1CC(C(=O)OC)CC1=O 346.8, C-Cl in chloromethane, CCl 349.7
Formed: C-C in ethane, CC 376.5, C-Cl in COC(=O)C1CC(=O)N(CCl)C1 326.9
ΔH = 696.5 - 703.4 = -6.9 kJ/mol

CCN1CC(Cc2ccccc2)CC1=O + hydrogen chloride, Cl → CCN1CC(Cc2ccc(Cl)cc2)CC1=O + hydrogen, [H][H]
Broken: C-H in CCN1CC(Cc2ccccc2)CC1=O 472.8, Cl-H in hydrogen chloride, Cl 431.1
Formed: C-Cl in CCN1CC(Cc2ccc(Cl)cc2)CC1=O 405.3, H-H in hydrogen, [H][H] 435.4
ΔH = 903.9 - 840.7 = 63.2 kJ/mol

CCN1CC(O)CC1=O + hydrogen fluoride, F → CCF + O=C1CC(O)CN1
Broken: C-N in CCN1CC(O)CC1=O 397.3, F-H in hydrogen fluoride, F 570.3
Formed: C-F in CCF 473.2, N-H in O=C1CC(O)CN1 453.6
ΔH = 967.6 - 926.8 = 40.8 kJ/mol